**Geometry (calculated, gas phase, Å, at the energy minimum)**

**O=C(O)C[C@@H]1COC(=O)[C@@H]1F, C6H7FO4**

18
C6H7FO4
H -0.82 -1.77 1.50
H 1.07 0.80 -1.40
F 2.42 0.60 0.65
O -1.35 -1.01 -2.05
C -0.84 -0.79 1.02
C 1.39 -0.15 1.15
O -0.73 0.22 2.04
H -1.64 0.67 -3.55
H 1.81 -1.01 1.67
O -1.03 1.03 -2.90
H -1.79 -0.66 0.52
C 0.37 -0.58 0.11
C 0.13 0.51 -0.92
C -0.82 0.07 -1.99
O 0.91 1.51 2.88
H 0.65 -1.51 -0.39
C 0.55 0.65 2.14
H -0.26 1.42 -0.46

Rotational constants (GHz): 2.069, 0.686, 0.616

**O=C(O)C[C@@H]1COC(=O)[C@H]1F, C6H7FO4**

18
C6H7FO4
C 1.30 -0.78 -1.64
H 1.33 1.05 -0.58
O -2.38 0.50 0.60
O 0.42 -1.43 -2.14
H -0.29 -1.30 0.54
H 2.51 -1.15 -3.01
C -1.81 0.59 1.82
H -1.17 1.23 -0.90
H 0.10 1.52 1.58
C -0.15 -0.24 0.34
H 2.01 -0.31 0.29
C -0.30 0.51 1.65
C -1.38 0.28 -0.41
F 0.30 -0.12 2.71
O -2.42 0.72 2.84
O 2.51 -0.64 -2.19
C 1.18 -0.01 -0.35
H -1.77 -0.42 -1.13

Rotational constants (GHz): 2.504, 0.607, 0.516

**O=C(O)C[C@@H]1COC(=O)[C@H]1OC(F)(F)F, C7H7F3O5**

22
C7H7F3O5
O 0.86 0.68 1.72
H 1.16 1.41 -0.66
F 0.03 -0.71 3.24
O -3.07 0.16 -1.37
C 2.14 -0.89 0.41
H -0.91 1.37 -2.01
C 0.79 -0.22 0.62
O 2.36 -1.02 -0.92
C -1.84 -0.27 -1.07
O -1.58 -1.42 -0.85
C -0.06 0.49 2.67
H -3.65 -0.62 -1.35
O 2.91 -1.26 1.24
H 0.05 -0.99 0.79
C 0.57 0.50 -0.70
H -1.24 1.61 -0.32
H 1.67 0.03 -2.54
C 1.26 -0.46 -1.67
H 0.60 -1.27 -1.98
F -1.31 0.60 2.20
C -0.86 0.88 -1.04
F 0.11 1.41 3.60

Rotational constants (GHz): 0.692, 0.552, 0.359